**Bond dissociation enthalpies (computed, isolated molecules, 298.15 K, ±2 kJ/mol)**

**N#CCc1cccc(C=[N+]=[N-])c1**

| bond | radicals formed | bond dissociation enthalpy (kJ/mol) |
| --- | --- | --- |
| C-C | [C]#N + [CH2]c1cccc(C=[N+]=[N-])c1 | 447.9 |
| C-C | [CH2]C#N + [N-]=[N+]=Cc1c[c]ccc1 | 395.8 |
| C-C | N#CCc1c[c]ccc1 + [CH]=[N+]=[N-] | 433.7 |
| C-H | N#C[CH]c1cccc(C=[N+]=[N-])c1 + [H] | 341.3 |
| C-H | N#CCc1[c]ccc(C=[N+]=[N-])c1 + [H] | 476.4 |
| C-H | N#CCc1c[c]cc(C=[N+]=[N-])c1 + [H] | 472.6 |
| C-H | N#CCc1cc[c]c(C=[N+]=[N-])c1 + [H] | 474.8 |
| C-H | N#CCc1cccc([C]=[N+]=[N-])c1 + [H] | 393.8 |
| C-H | N#CCc1[c]c(C=[N+]=[N-])ccc1 + [H] | 470.9 |

**N#CCc1cccc(CCC(=O)O)c1**

| bond | radicals formed | bond dissociation enthalpy (kJ/mol) |
| --- | --- | --- |
| C-C | [C]#N + [CH2]c1cccc(CCC(=O)O)c1 | 450.2 |
| C-C | [CH2]C#N + O=C(O)CCc1c[c]ccc1 | 397.7 |
| C-C | N#CCc1c[c]ccc1 + [CH2]CC(=O)O | 431.3 |
| C-C | [CH2]c1cccc(CC#N)c1 + [CH2]C(=O)O | 312.4 |
| C-C | [CH2]Cc1cccc(CC#N)c1 + O=[C]O | 392.8 |
| C-O | N#CCc1cccc(CC[C]=O)c1 + [OH] | 459.4 |
| C-H | N#C[CH]c1cccc(CCC(=O)O)c1 + [H] | 344.7 |
| C-H | N#CCc1[c]ccc(CCC(=O)O)c1 + [H] | 474.1 |
| C-H | N#CCc1c[c]cc(CCC(=O)O)c1 + [H] | 469.4 |
| C-H | N#CCc1cc[c]c(CCC(=O)O)c1 + [H] | 472.1 |
| C-H | N#CCc1cccc([CH]CC(=O)O)c1 + [H] | 371.4 |
| C-H | N#CCc1cccc(C[CH]C(=O)O)c1 + [H] | 391.9 |
| O-H | N#CCc1cccc(CCC([O])=O)c1 + [H] | 457.8 |
| C-H | N#CCc1[c]c(CCC(=O)O)ccc1 + [H] | 472.5 |

**N#CCc1cccc(CS)c1**

| bond | radicals formed | bond dissociation enthalpy (kJ/mol) |
| --- | --- | --- |
| C-C | [C]#N + [CH2]c1cccc(CS)c1 | 450.0 |
| C-C | [CH2]C#N + SCc1c[c]ccc1 | 399.1 |
| C-C | N#CCc1c[c]ccc1 + [CH2]S | 404.4 |
| C-S | [CH2]c1cccc(CC#N)c1 + [SH] | 263.4 |
| C-H | N#C[CH]c1cccc(CS)c1 + [H] | 343.7 |
| C-H | N#CCc1[c]ccc(CS)c1 + [H] | 473.1 |
| C-H | N#CCc1c[c]cc(CS)c1 + [H] | 472.4 |
| C-H | N#CCc1cc[c]c(CS)c1 + [H] | 475.1 |
| C-H | N#CCc1cccc([CH]S)c1 + [H] | 353.7 |
| S-H | N#CCc1cccc(C[S])c1 + [H] | 366.3 |
| C-H | N#CCc1[c]c(CS)ccc1 + [H] | 476.6 |

**N#Cc1cccc(CBr)c1**

| bond | radicals formed | bond dissociation enthalpy (kJ/mol) |
| --- | --- | --- |
| C-C | [C]#N + BrCc1c[c]ccc1 | 557.4 |
| C-C | N#Cc1c[c]ccc1 + [CH2]Br | 429.1 |
| C-Br | [CH2]c1cccc(C#N)c1 + [Br] | 242.7 |
| C-H | N#Cc1[c]ccc(CBr)c1 + [H] | 480.8 |
| C-H | N#Cc1c[c]cc(CBr)c1 + [H] | 475.4 |
| C-H | N#Cc1cc[c]c(CBr)c1 + [H] | 475.5 |
| C-H | N#Cc1cccc([CH]Br)c1 + [H] | 369.4 |
| C-H | N#Cc1[c]c(CBr)ccc1 + [H] | 481.1 |